## Computed geometry and vibrations (isolated molecules, Å, at the energy minimum)

### CC(=O)[C@@H]1CC[C@@H](Cl)C[C@H]1O, C8H13ClO2

Vibrational wavenumbers, cm⁻¹: 59, 69, 138, 155, 171, 207, 242, 269, 283, 354, 408, 449, 461, 472, 514, 539, 575, 629, 772, 818, 842, 901, 929, 964, 996, 996, 1035, 1058, 1092, 1116, 1129, 1144, 1178, 1203, 1225, 1256, 1277, 1294, 1314, 1329, 1340, 1370, 1378, 1392, 1396, 1413, 1443, 1474, 1485, 1490, 1498, 1507, 1754, 2988, 3010, 3027, 3044, 3047, 3051, 3075, 3094, 3106, 3117, 3120, 3163, 3793
Zero-point energy: 127.9 kcal/mol
Entropy at 298.15 K (vibrations below 60 cm^-1 counted as 60): 436.6 J/(mol K)
Rotational constants (GHz): 1.977, 0.518, 0.430

24
C8H13ClO2
C -1.612 0.139 -1.247
H 0.894 1.271 -1.416
H -2.504 -1.223 0.766
H 2.095 -1.583 0.734
C 0.846 0.397 -0.767
H -0.868 1.065 -3.016
O -1.860 -1.020 1.452
H 0.400 -1.674 2.533
H 1.058 -0.476 -1.392
C 1.827 -0.670 1.265
Cl 3.058 -0.501 2.557
H -0.428 -1.846 0.218
C -0.557 0.252 -0.163
C -1.663 1.228 -2.287
O -2.387 -0.797 -1.286
H -1.500 2.207 -1.838
C 1.904 0.518 0.326
H -0.786 1.162 0.406
H 1.736 1.430 0.903
C -0.612 -0.932 0.797
C 0.448 -0.804 1.879
H -2.620 1.196 -2.798
H 2.900 0.585 -0.110
H 0.231 0.078 2.485

### CC(=O)[C@@H]1CC[C@H](Cl)C[C@@H]1O, C8H13ClO2

Vibrational wavenumbers, cm⁻¹: 58, 78, 159, 167, 184, 223, 232, 308, 331, 362, 408, 420, 459, 495, 502, 564, 606, 672, 754, 795, 828, 892, 935, 953, 970, 1000, 1004, 1062, 1097, 1104, 1126, 1146, 1170, 1199, 1227, 1240, 1267, 1296, 1303, 1338, 1367, 1371, 1377, 1389, 1395, 1413, 1460, 1471, 1486, 1492, 1504, 1508, 1752, 3020, 3032, 3036, 3044, 3047, 3063, 3073, 3098, 3104, 3119, 3122, 3164, 3767
Zero-point energy: 128.1 kcal/mol
Entropy at 298.15 K (vibrations below 60 cm^-1 counted as 60): 430.1 J/(mol K)
Rotational constants (GHz): 1.412, 0.648, 0.559

24
C8H13ClO2
C -0.364 0.245 -1.620
O -1.420 0.846 -1.668
H 0.519 -2.327 1.422
C 0.133 -1.420 0.959
H 2.061 -0.494 0.728
H 1.575 -1.450 -0.652
H -0.698 -0.690 -3.501
C -0.872 0.834 1.424
O -0.265 2.720 0.008
H 1.008 -0.727 -2.967
H 1.048 1.742 1.156
C -0.337 -0.451 2.028
H -0.172 -1.793 -2.219
C 0.184 1.491 0.534
H -0.990 2.502 -0.588
Cl -1.602 -1.226 3.038
H 1.504 1.018 -1.086
H 0.481 -0.235 2.715
H -1.157 1.534 2.209
C -0.032 -0.802 -2.651
H -1.763 0.611 0.835
H -0.726 -1.707 0.347
C 1.206 -0.754 0.100
C 0.680 0.531 -0.551

### CC(=O)[C@@H]1CC[C@H](Cl)C[C@H]1O, C8H13ClO2

Vibrational wavenumbers, cm⁻¹: 54, 69, 132, 139, 191, 206, 266, 295, 319, 364, 405, 437, 464, 492, 541, 570, 608, 624, 724, 804, 830, 896, 920, 952, 982, 991, 1022, 1074, 1097, 1104, 1117, 1126, 1188, 1197, 1221, 1245, 1282, 1294, 1315, 1342, 1353, 1368, 1381, 1393, 1397, 1417, 1449, 1474, 1478, 1484, 1491, 1501, 1754, 2996, 3024, 3026, 3037, 3044, 3047, 3096, 3100, 3110, 3114, 3119, 3164, 3792
Zero-point energy: 128.0 kcal/mol
Entropy at 298.15 K (vibrations below 60 cm^-1 counted as 60): 433.4 J/(mol K)
Rotational constants (GHz): 1.521, 0.637, 0.549

24
C8H13ClO2
H 2.770 -0.268 -1.905
H 0.765 0.914 -2.833
H -0.821 -1.212 -0.197
H 2.832 -0.712 0.546
H -2.322 1.053 -1.347
H -1.822 -1.584 2.174
H -2.909 -0.278 2.726
H 0.430 -0.751 -2.370
H -0.270 1.721 -0.753
C 0.751 -0.249 0.912
C -0.458 0.696 -1.089
C 1.886 -0.714 0.008
C -1.927 -0.511 2.327
H 1.692 -1.742 -0.314
H 0.981 0.745 1.305
Cl 2.607 1.779 -0.812
O -1.630 0.650 -1.881
C -0.576 -0.197 0.143
C 2.004 0.133 -1.248
H 0.670 -0.923 1.765
C 0.681 0.241 -1.982
C -1.719 0.243 1.039
O -2.444 1.171 0.737
H -1.170 -0.207 3.050

### O=C(Cc1ccc(Cl)cc1)c1ccc(F)cc1, C14H10ClFO

Vibrational wavenumbers, cm⁻¹: 17, 26, 48, 76, 102, 121, 183, 240, 289, 294, 342, 364, 390, 408, 416, 421, 469, 497, 507, 569, 624, 640, 644, 694, 698, 727, 771, 821, 831, 844, 845, 851, 878, 949, 965, 968, 988, 998, 1031, 1036, 1060, 1115, 1121, 1123, 1172, 1178, 1200, 1221, 1272, 1292, 1304, 1318, 1324, 1334, 1348, 1439, 1443, 1482, 1531, 1550, 1620, 1639, 1646, 1652, 1736, 3061, 3117, 3172, 3183, 3208, 3209, 3212, 3214, 3222, 3223
Zero-point energy: 126.6 kcal/mol
Entropy at 298.15 K (vibrations below 60 cm^-1 counted as 60): 503.9 J/(mol K)
Rotational constants (GHz): 0.689, 0.209, 0.180

27
C14H10ClFO
F 1.148 -4.044 2.730
C 0.684 -1.806 2.222
C 1.677 0.222 -0.836
H 1.546 2.286 -1.210
H -0.771 2.553 1.234
H 1.370 1.885 0.502
H -0.396 0.649 -2.580
H 2.418 -4.158 0.494
C 1.518 -0.890 0.144
H -3.233 2.569 0.983
C -1.222 2.134 0.343
H 0.138 -1.715 3.148
O 2.244 0.040 -1.896
H 2.636 -2.225 -1.091
H -2.858 0.664 -2.825
C -0.410 1.595 -0.652
C -1.012 1.068 -1.795
C 1.979 -3.196 0.709
C -2.393 1.072 -1.941
H 0.347 0.200 1.588
Cl -4.901 1.625 -1.106
C 1.270 -3.012 1.886
C 0.815 -0.741 1.340
C 1.094 1.585 -0.509
C -3.180 1.614 -0.932
C -2.605 2.149 0.211
C 2.096 -2.125 -0.161

### C#CC[C@@H]1C=CCC[C@H]1C(F)(F)F, C10H11F3

Vibrational wavenumbers, cm⁻¹: 28, 53, 84, 113, 171, 199, 261, 277, 305, 317, 356, 404, 434, 457, 503, 557, 574, 630, 641, 655, 684, 718, 748, 829, 859, 899, 907, 957, 970, 988, 1017, 1058, 1073, 1107, 1119, 1151, 1180, 1204, 1227, 1256, 1264, 1286, 1304, 1325, 1354, 1370, 1384, 1389, 1430, 1434, 1487, 1490, 1505, 1710, 2174, 3023, 3024, 3044, 3056, 3058, 3075, 3113, 3121, 3150, 3177, 3463
Zero-point energy: 118.9 kcal/mol
Entropy at 298.15 K (vibrations below 60 cm^-1 counted as 60): 453.3 J/(mol K)
Rotational constants (GHz): 0.974, 0.732, 0.532

24
C10H11F3
H 0.440 1.828 -0.457
H -0.437 -3.162 -2.744
C -0.128 -0.954 -2.336
H 2.484 0.281 -0.946
H 0.547 -1.837 1.885
F -2.547 1.095 -0.883
H 1.394 -0.724 2.932
H 0.140 1.176 2.114
C 0.928 -0.813 1.950
C -0.215 0.183 1.830
F -1.741 2.361 0.661
C 1.950 -0.583 0.880
H 2.933 -1.016 1.012
H -0.810 1.021 -2.377
C 0.067 0.467 -2.051
H 0.912 0.832 -2.638
F -2.917 0.632 1.180
C -0.730 0.236 0.390
C -0.294 -2.129 -2.544
C -1.981 1.082 0.333
C 0.363 0.741 -0.562
H -1.024 -0.083 2.507
C 1.697 0.133 -0.215
H -1.031 -0.768 0.080

### CO[C@@](O)(CCc1ccccc1)C(C)C, C13H20O2

Vibrational wavenumbers, cm⁻¹: 22, 32, 62, 92, 109, 128, 155, 190, 212, 220, 232, 266, 290, 327, 344, 350, 374, 410, 418, 421, 491, 531, 545, 595, 620, 629, 711, 731, 773, 786, 835, 859, 906, 928, 934, 952, 975, 982, 987, 1004, 1019, 1049, 1064, 1076, 1093, 1113, 1132, 1149, 1172, 1179, 1186, 1197, 1213, 1224, 1237, 1241, 1305, 1325, 1338, 1344, 1359, 1365, 1391, 1401, 1420, 1426, 1474, 1483, 1488, 1497, 1503, 1506, 1513, 1517, 1523, 1526, 1533, 1633, 1654, 3028, 3034, 3042, 3046, 3055, 3059, 3092, 3099, 3100, 3111, 3115, 3125, 3132, 3140, 3164, 3169, 3184, 3194, 3206, 3830
Zero-point energy: 193.3 kcal/mol
Entropy at 298.15 K (vibrations below 60 cm^-1 counted as 60): 524.7 J/(mol K)
Rotational constants (GHz): 1.200, 0.284, 0.265

35
C13H20O2
C 1.294 2.459 2.687
C -0.464 -3.126 -3.759
C 0.825 -0.685 -0.454
H 2.103 3.177 2.557
C -2.414 0.660 2.116
C -0.127 -1.792 -3.964
C -0.363 -3.671 -2.484
H -0.618 -4.708 -2.317
H 1.509 3.500 0.207
C -0.095 0.699 1.504
H -2.875 0.443 1.151
H 1.361 -1.283 0.284
H 0.409 2.995 3.026
O 0.267 -0.303 2.435
H 1.917 1.195 1.083
H 1.608 1.774 3.477
H -1.102 -0.850 0.453
H -3.092 1.276 2.699
C 0.072 -2.886 -1.422
C -0.397 -0.054 0.213
H -0.897 0.621 -0.483
H -2.229 -0.274 2.646
C 0.413 -1.547 -1.616
H 0.494 0.137 3.258
H 0.152 -3.314 -0.431
O -1.223 1.413 1.967
C 0.702 2.773 0.282
C 0.308 -1.012 -2.899
H 0.578 2.312 -0.697
H -0.799 -3.735 -4.586
C 1.019 1.748 1.365
H 1.507 0.091 -0.806
H -0.217 3.305 0.525
H -0.200 -1.361 -4.953
H 0.574 0.025 -3.065